Calculated reaction enthalpies from bond strengths (isolated molecules, 298.15 K, bond dissociation enthalpies in kcal/mol, ±0.6 kcal/mol)

FC(F)(F)c1ccc(CC#C[SiH3])cc1 + Cl -> FC(F)(F)c1ccc(CC#C[SiH3])c(Cl)c1 + [H][H]: ΔH 14.4 kcal/mol
  broken: C-H in FC(F)(F)c1ccc(CC#C[SiH3])cc1 113.7, Cl-H in Cl 103.0
  formed: C-Cl in FC(F)(F)c1ccc(CC#C[SiH3])c(Cl)c1 98.2, H-H in [H][H] 104.1